Reaction enthalpies from bond strengths (computed, gas phase, 298.15 K, bond dissociation enthalpies in kJ/mol, ±2 kJ/mol)

NC1CC(C(F)(F)F)CC1C(F)F + ClCl → NC1CC(Cl)(C(F)(F)F)CC1C(F)F + Cl: ΔH -112 kJ/mol
  broken: C-H in NC1CC(C(F)(F)F)CC1C(F)F 410, Cl-Cl in ClCl 242
  formed: C-Cl in NC1CC(Cl)(C(F)(F)F)CC1C(F)F 333, H-Cl in Cl 431

O=CCC(=O)C=CC[N+](=O)[O-] + OO → O=[N+]([O-])CC=CO + O=CCC(=O)O: ΔH -318 kJ/mol
  broken: C-C in O=CCC(=O)C=CC[N+](=O)[O-] 403, O-O in OO 210
  formed: C-O in O=[N+]([O-])CC=CO 473, C-O in O=CCC(=O)O 458